Bond strengths, calculated (isolated molecules, 298.15 K, some bonds left out, ±0.4 kcal/mol)

S=Cc1ccncc1

bond	radicals formed	bond dissociation enthalpy (kcal/mol)
C-H	S=Cc1[c]cncc1 + [H]	113.7
C-H	S=Cc1c[c]ncc1 + [H]	107.6
C-C	[CH]=S + [c]1ccncc1	99.8
C-H	S=[C]c1ccncc1 + [H]	91.0

C=C(C)C=[N+](C)[O-]

bond	radicals formed	bond dissociation enthalpy (kcal/mol)
C-C	C=[C]C + [CH]=[N+](C)[O-]	118.2
C-H	C=C(C)[C]=[N+](C)[O-] + [H]	111.6
C-H	[CH]=C(C)C=[N+](C)[O-] + [H]	111.1
C-H	[CH2][N+]([O-])=CC(=C)C + [H]	91.8
C-H	[CH2]C(=C)C=[N+](C)[O-] + [H]	89.4
C-C	C=[C]C=[N+](C)[O-] + [CH3]	82.5

CC(=O)C=[N+](C)[O-]

bond	radicals formed	bond dissociation enthalpy (kcal/mol)
C-H	CC(=O)[C]=[N+](C)[O-] + [H]	115.2
C-C	C[C]=O + [CH]=[N+](C)[O-]	100.1
C-H	[CH2]C(=O)C=[N+](C)[O-] + [H]	95.7
C-H	[CH2][N+]([O-])=CC(C)=O + [H]	95.3
C-C	[CH3] + C[N+]([O-])=C[C]=O	86.5

CC(=O)CC=[N+](C)[O-]

bond	radicals formed	bond dissociation enthalpy (kcal/mol)
C-H	CC(=O)C[C]=[N+](C)[O-] + [H]	113.4
C-C	[CH2]C(C)=O + [CH]=[N+](C)[O-]	102.4
C-H	[CH2]C(=O)CC=[N+](C)[O-] + [H]	95.9
C-H	[CH2][N+]([O-])=CCC(C)=O + [H]	95.4
C-C	[CH3] + C[N+]([O-])=CC[C]=O	85.8
C-H	CC(=O)[CH]C=[N+](C)[O-] + [H]	72.9
C-C	C[C]=O + [CH2]C=[N+](C)[O-]	59.8

CC(C)C=[N+](C)[O-]

bond	radicals formed	bond dissociation enthalpy (kcal/mol)
C-H	CC(C)[C]=[N+](C)[O-] + [H]	112.5
C-C	C[CH]C + [CH]=[N+](C)[O-]	105.7
C-H	[CH2]C(C)C=[N+](C)[O-] + [H]	102.0
C-H	[CH2][N+]([O-])=CC(C)C + [H]	95.3
C-H	C[C](C)C=[N+](C)[O-] + [H]	75.6
C-C	[CH3] + C[CH]C=[N+](C)[O-]	64.6

CC=[N+](C)[O-]

bond	radicals formed	bond dissociation enthalpy (kcal/mol)
C-H	C[C]=[N+](C)[O-] + [H]	112.7
C-C	[CH3] + [CH]=[N+](C)[O-]	108.2
C-H	[CH2][N+]([O-])=CC + [H]	95.2
C-H	[CH2]C=[N+](C)[O-] + [H]	77.8

COC=[N+](C)[O-]

bond	radicals formed	bond dissociation enthalpy (kcal/mol)
C-O	C[O] + [CH]=[N+](C)[O-]	102.3
C-H	CO[C]=[N+](C)[O-] + [H]	101.1
C-H	[CH2]OC=[N+](C)[O-] + [H]	98.5
C-H	[CH2][N+]([O-])=COC + [H]	94.7